# Enthalpies of isomers, computed (gas phase, 298.15 K, ±0.3 kcal/mol)

## C10H9ClF2O

| isomer | enthalpy above the lowest of these (kcal/mol) |
| --- | --- |
| FC(F)CO/C=C/c1ccc(Cl)cc1 | 0.0 |
| FC(F)CO/C=C\c1ccc(Cl)cc1 | 0.2 |

## C16H24FN5

| isomer | enthalpy above the lowest of these (kcal/mol) |
| --- | --- |
| CN(C)[C@@](C)(N1CC[C@@H](CN)C1)n1nc2ccccc2c1F | 0.0 |
| CN(C)[C@@](C)(N1CC[C@H](CN)C1)n1nc2ccccc2c1F | 0.1 |

## C13H16O2

| isomer | enthalpy above the lowest of these (kcal/mol) |
| --- | --- |
| Cc1ccc(CC(=O)/C=C/CCO)cc1 | 0.0 |
| Cc1ccc(CC(=O)/C=C\CCO)cc1 | 0.6 |

## C13H19N3O3

| isomer | enthalpy above the lowest of these (kcal/mol) |
| --- | --- |
| C#CO[C@@H](CC1CC1)[C@@H](c1cn[nH]n1)[C@@H](CO)OC | 0.0 |
| C#CO[C@@H](CC1CC1)[C@H](c1cn[nH]n1)[C@H](CO)OC | 0.4 |
| C#CO[C@@H](CC1CC1)[C@H](c1cn[nH]n1)[C@@H](CO)OC | 0.5 |
| C#CO[C@@H](CC1CC1)[C@@H](c1cn[nH]n1)[C@H](CO)OC | 0.7 |

## C17H28N2O2S

| isomer | enthalpy above the lowest of these (kcal/mol) |
| --- | --- |
| CC(=O)[C@@]12NCCCC[C@@H]1CN[C@H]1[C@@H](C=O)CSCCC[C@@H]12 | 0.0 |
| CC(=O)[C@@]12NCCCC[C@H]1CN[C@@H]1[C@@H](C=O)CSCCC[C@@H]12 | 1.0 |
| CC(=O)[C@@]12NCCCC[C@@H]1CN[C@@H]1[C@H](C=O)CSCCC[C@@H]12 | 4.5 |
| CC(=O)[C@@]12NCCCC[C@H]1CN[C@@H]1[C@H]2CCCSC[C@@H]1C=O | 5.1 |

## C17H22F3N3

| isomer | enthalpy above the lowest of these (kcal/mol) |
| --- | --- |
| FC(F)(F)c1cncc(/C=N/[C@@H]2CCN[C@@H]3CCCCC[C@H]23)c1 | 0.0 |
| FC(F)(F)c1cncc(/C=N/[C@@H]2CCN[C@H]3CCCCC[C@@H]32)c1 | 0.8 |
| FC(F)(F)c1cncc(/C=N\[C@@H]2CCN[C@@H]3CCCCC[C@@H]23)c1 | 6.6 |
| FC(F)(F)c1cncc(/C=N\[C@@H]2CCN[C@H]3CCCCC[C@@H]32)c1 | 7.4 |